## Electron affinities of radicals, calculated (isolated molecules, 298.15 K, ±0.5 kcal/mol)

radical: anion, electron affinity (kcal/mol)
[CH2]C(=O)OCSCC: [CH2-]C(=O)OCSCC, 49.3
CCS[CH]S(C)(=O)=O: CCS[CH-]S(C)(=O)=O, 52.4
CCSC[S]: CCSC[S-], 54.3
[CH2]S(=O)(=O)CSCC: [CH2-]S(=O)(=O)CSCC, 55.3